Calculated geometry of O=S(=O)(Nc1ccc2ncncc2c1)[C@@]12CCCC[C@@H]1CCC2, C17H21N3O2S (gas phase, Å, at the energy minimum)

Rotational constants (GHz): 0.531, 0.139, 0.130

44
C17H21N3O2S
C -0.8007 -1.8419 -0.9892
H 4.2356 -0.0225 1.0101
H 0.2495 1.5920 3.3379
O 1.1844 -1.9765 1.3977
H -6.6492 -2.0424 -2.0894
S 1.6245 -1.3026 0.2180
C 2.0231 1.2302 -0.7157
N -4.9407 -2.3220 -1.0047
H 0.2907 3.3209 3.0222
C 3.5215 1.4500 -0.4165
H -1.3950 2.2026 1.5558
H 2.6085 2.4252 3.1028
C 2.3670 0.8719 1.6594
C -5.5747 -1.9202 -2.0787
C -0.0585 0.7444 0.7433
H 4.1446 0.9003 -1.1171
H -0.8793 -2.7668 0.9582
C 3.7595 0.9535 1.0254
N 0.6046 -1.7248 -1.0081
H 4.3992 1.6308 1.5912
H -0.4361 -0.0079 1.4395
C -2.9202 -1.5990 -2.1120
H -0.1002 2.9043 0.6071
H -3.2883 -0.7656 -4.0811
H 2.3110 0.1290 2.4572
C 0.5055 2.3446 2.5865
H 1.8596 0.6939 -1.6508
H -3.3473 -3.0234 0.9466
H 2.2231 3.0168 1.5000
C -3.7369 -1.2098 -3.1983
H -1.0204 -0.9750 -2.9336
C -2.8282 -2.5764 0.1112
H 1.0207 -1.5515 -1.9099
C -1.5188 -1.4318 -2.0867
C -1.4667 -2.4332 0.1174
H 1.4998 2.1819 -0.8087
N -5.0397 -1.3597 -3.1974
C -3.5891 -2.1629 -1.0074
C 1.9788 2.2388 2.2314
H 3.7708 2.5054 -0.5159
C 1.4312 0.4789 0.4877
H -0.6127 0.6263 -0.1892
C -0.3300 2.1228 1.3363
O 2.9194 -1.5485 -0.3325